Geometry, computed (isolated molecules, Å, at the energy minimum)

21
C5H11N3OS
H 0.68 -2.00 -1.02
H -0.87 2.16 -1.90
H -1.67 -2.13 -0.24
O 0.29 2.19 1.06
H 2.49 -1.42 0.57
H 1.36 -1.52 1.93
C 0.42 -1.66 -0.02
S -0.82 -0.35 -2.57
C -0.85 -2.36 0.44
N 0.21 -0.22 -0.11
H -0.69 -3.44 0.46
C -0.21 2.58 0.02
H 1.77 -2.97 1.02
C -0.33 0.38 -1.16
H -0.47 4.47 0.63
C 1.59 -1.90 0.93
H -1.12 -2.03 1.45
N -0.51 3.90 -0.20
H 0.44 0.38 0.68
N -0.50 1.76 -1.06
H -1.19 4.15 -0.89
SMILES: CC(C)NC(=S)NC(N)=O